Computed conformers (isolated molecules, atoms numbered as in the SMILES, hydrogens last, machine-learned potential, ±0.4 kJ/mol)

**CN(CBr)C(=O)C[Si](C)(C)C**

conformer,shape,energy above the lowest (kJ/mol)
1,C1-N2-C3-Br4 -77°; C1-N2-C5-O6 -12°; N2-C5-C7-Si8 90°; C5-C7-Si8-C9 176°,0.0
2,C1-N2-C3-Br4 -76°; C1-N2-C5-O6 172°; N2-C5-C7-Si8 100°; C5-C7-Si8-C9 -175°,2.8
3,C1-N2-C3-Br4 -83°; C1-N2-C5-O6 -13°; N2-C5-C7-Si8 -122°; C5-C7-Si8-C9 -80°,3.2
4,C1-N2-C3-Br4 -70°; C1-N2-C5-O6 169°; N2-C5-C7-Si8 -93°; C5-C7-Si8-C9 -60°,3.2
5,C1-N2-C3-Br4 -77°; C1-N2-C5-O6 -10°; N2-C5-C7-Si8 -177°; C5-C7-Si8-C9 60°,4.0

**CN(CBr)C(=O)Cc1ccc(C#N)cc1**

conformer,shape,energy above the lowest (kJ/mol)
1,C1-N2-C3-Br4 81°; C1-N2-C5-O6 11°; N2-C5-C7-C8 -77°; C5-C7-C8-C9 -45°,0.0
2,C1-N2-C3-Br4 -72°; C1-N2-C5-O6 168°; N2-C5-C7-C8 74°; C5-C7-C8-C9 -142°,2.1
3,C1-N2-C3-Br4 -69°; C1-N2-C5-O6 -4°; N2-C5-C7-C8 -81°; C5-C7-C8-C9 132°,2.4
4,C1-N2-C3-Br4 -71°; C1-N2-C5-O6 171°; N2-C5-C7-C8 -78°; C5-C7-C8-C9 -47°,4.6
5,C1-N2-C3-Br4 -78°; C1-N2-C5-O6 -10°; N2-C5-C7-C8 180°; C5-C7-C8-C9 -88°,4.8

**CN(CBr)C(=O)Cc1ccc(F)cc1**

conformer,shape,energy above the lowest (kJ/mol)
1,C1-N2-C3-Br4 80°; C1-N2-C5-O6 10°; N2-C5-C7-C8 -74°; C5-C7-C8-C9 -45°,0.0
2,C1-N2-C3-Br4 -72°; C1-N2-C5-O6 168°; N2-C5-C7-C8 74°; C5-C7-C8-C9 -139°,2.5
3,C1-N2-C3-Br4 -69°; C1-N2-C5-O6 -4°; N2-C5-C7-C8 -80°; C5-C7-C8-C9 -47°,3.4
4,C1-N2-C3-Br4 -72°; C1-N2-C5-O6 171°; N2-C5-C7-C8 -76°; C5-C7-C8-C9 -48°,4.7
5,C1-N2-C3-Br4 77°; C1-N2-C5-O6 10°; N2-C5-C7-C8 -179°; C5-C7-C8-C9 -92°,6.8

**CN(CC#N)C(=O)CBr**

conformer,shape,energy above the lowest (kJ/mol)
1,C1-N2-C3-C4 -64°; C1-N2-C6-O7 172°; N2-C6-C8-Br9 -74°,0.0
2,C1-N2-C3-C4 -64°; C1-N2-C6-O7 173°; N2-C6-C8-Br9 76°,0.9
3,C1-N2-C3-C4 80°; C1-N2-C6-O7 7°; N2-C6-C8-Br9 -72°,2.9
4,C1-N2-C3-C4 -63°; C1-N2-C6-O7 -6°; N2-C6-C8-Br9 -75°,6.4
5,C1-N2-C3-C4 62°; C1-N2-C6-O7 -167°; N2-C6-C8-Br9 176°,10.8

**CN(CC#N)C(=O)CC(C)(C)C**

conformer,shape,energy above the lowest (kJ/mol)
1,C1-N2-C3-C4 -69°; C1-N2-C6-O7 170°; N2-C6-C8-C9 102°; C6-C8-C9-C10 63°,0.0
2,C1-N2-C3-C4 -63°; C1-N2-C6-O7 168°; N2-C6-C8-C9 -179°; C6-C8-C9-C10 -180°,0.6
3,C1-N2-C3-C4 -66°; C1-N2-C6-O7 -177°; N2-C6-C8-C9 -177°; C6-C8-C9-C10 179°,1.6
4,C1-N2-C3-C4 -63°; C1-N2-C6-O7 171°; N2-C6-C8-C9 -96°; C6-C8-C9-C10 -177°,2.1

**CN(CC#N)C(=O)C[C@H]1CO1**

conformer,shape,energy above the lowest (kJ/mol)
1,C1-N2-C3-C4 74°; C1-N2-C6-O7 -163°; N2-C6-C8-C9 -91°; C6-C8-C9-C10 -26°,0.0
2,C1-N2-C3-C4 -80°; C1-N2-C6-O7 -9°; N2-C6-C8-C9 85°; C6-C8-C9-C10 -155°,0.2
3,C1-N2-C3-C4 -64°; C1-N2-C6-O7 -172°; N2-C6-C8-C9 -89°; C6-C8-C9-C10 -27°,0.5
4,C1-N2-C3-C4 63°; C1-N2-C6-O7 -170°; N2-C6-C8-C9 -179°; C6-C8-C9-C10 96°,2.5